# Conformers of CS[C@H]1CC[C@@H]1N(C)C (calculated, gas phase, atoms numbered as in the SMILES, hydrogens last, from a machine-learned potential, ±0.1 kcal/mol)

conformer	shape	ΔE (kcal/mol)
1	C1-S2-C3-C4 69°; C5-C6-N7-C8 -171°	0.00
2	C1-S2-C3-C4 -60°; C5-C6-N7-C8 -173°	0.18
3	C1-S2-C3-C4 -180°; C5-C6-N7-C8 77°	1.40
4	C1-S2-C3-C4 71°; C5-C6-N7-C8 -63°	1.49
5	C1-S2-C3-C4 -173°; C5-C6-N7-C8 -171°	1.81